**Computed acidities (isolated molecules, 298.15 K, machine-learned potential, ±0.4 kcal/mol)**

CC(=O)NCN=C=O:

ion formed	atom	deprotonation enthalpy (kcal/mol)
CC(=O)[N-]CN=C=O	N	347.6
[CH2-]C(=O)NCN=C=O	C	365.1

C=Cc1cc[nH]n1:

ion formed	atom	deprotonation enthalpy (kcal/mol)
C=Cc1cc[n-]n1	N	349.6

O=C(Br)C1CO1:

ion formed	atom	deprotonation enthalpy (kcal/mol)
O=C(Br)[C-]1CO1	C	357.0